Interaction energies, calculated (gas phase, molecules kept rigid in the shapes that they have in contact, zero with the same shapes far apart, ±0.1 kcal/mol):

C=O and FC(F)F, O···C:

{"distance_angstrom": 2.64, "energy_kcal_per_mol": -1.4}
{"distance_angstrom": 2.84, "energy_kcal_per_mol": -3.5}
{"distance_angstrom": 3.04, "energy_kcal_per_mol": -3.9}
{"distance_angstrom": 3.24, "energy_kcal_per_mol": -3.7}
{"distance_angstrom": 3.44, "energy_kcal_per_mol": -3.2}
{"distance_angstrom": 3.74, "energy_kcal_per_mol": -2.5}
{"distance_angstrom": 4.04, "energy_kcal_per_mol": -1.9}
{"distance_angstrom": 4.54, "energy_kcal_per_mol": -1.2}
{"distance_angstrom": 5.04, "energy_kcal_per_mol": -0.8}
{"distance_angstrom": 6.04, "energy_kcal_per_mol": -0.4}
{"distance_angstrom": 7.04, "energy_kcal_per_mol": -0.2}
{"distance_angstrom": 9.04, "energy_kcal_per_mol": -0.1}

C[C@@H](C#N)CCl and c1cc[nH]c1, Cl···N:

{"distance_angstrom": 3.11, "energy_kcal_per_mol": -3.1}
{"distance_angstrom": 3.31, "energy_kcal_per_mol": -5.6}
{"distance_angstrom": 3.51, "energy_kcal_per_mol": -6.2}
{"distance_angstrom": 3.71, "energy_kcal_per_mol": -5.9}
{"distance_angstrom": 3.91, "energy_kcal_per_mol": -5.2}
{"distance_angstrom": 4.21, "energy_kcal_per_mol": -4.0}
{"distance_angstrom": 4.51, "energy_kcal_per_mol": -2.9}
{"distance_angstrom": 5.01, "energy_kcal_per_mol": -1.7}
{"distance_angstrom": 5.51, "energy_kcal_per_mol": -1.0}
{"distance_angstrom": 6.51, "energy_kcal_per_mol": -0.3}
{"distance_angstrom": 7.51, "energy_kcal_per_mol": -0.1}
{"distance_angstrom": 9.51, "energy_kcal_per_mol": 0.0}

C and NC=O, C···N:

{"distance_angstrom": 3.18, "energy_kcal_per_mol": -0.5}
{"distance_angstrom": 3.38, "energy_kcal_per_mol": -1.4}
{"distance_angstrom": 3.58, "energy_kcal_per_mol": -1.6}
{"distance_angstrom": 3.78, "energy_kcal_per_mol": -1.5}
{"distance_angstrom": 3.98, "energy_kcal_per_mol": -1.3}
{"distance_angstrom": 4.28, "energy_kcal_per_mol": -0.9}
{"distance_angstrom": 4.58, "energy_kcal_per_mol": -0.7}
{"distance_angstrom": 5.08, "energy_kcal_per_mol": -0.4}
{"distance_angstrom": 5.58, "energy_kcal_per_mol": -0.2}
{"distance_angstrom": 6.58, "energy_kcal_per_mol": -0.1}
{"distance_angstrom": 7.58, "energy_kcal_per_mol": 0.0}
{"distance_angstrom": 9.58, "energy_kcal_per_mol": 0.0}

CS and FC(F)F, S···C:

{"distance_angstrom": 3.18, "energy_kcal_per_mol": -1.4}
{"distance_angstrom": 3.38, "energy_kcal_per_mol": -3.0}
{"distance_angstrom": 3.58, "energy_kcal_per_mol": -3.3}
{"distance_angstrom": 3.78, "energy_kcal_per_mol": -3.1}
{"distance_angstrom": 3.98, "energy_kcal_per_mol": -2.7}
{"distance_angstrom": 4.28, "energy_kcal_per_mol": -2.1}
{"distance_angstrom": 4.58, "energy_kcal_per_mol": -1.6}
{"distance_angstrom": 5.08, "energy_kcal_per_mol": -1.0}
{"distance_angstrom": 5.58, "energy_kcal_per_mol": -0.6}
{"distance_angstrom": 6.58, "energy_kcal_per_mol": -0.3}
{"distance_angstrom": 7.58, "energy_kcal_per_mol": -0.1}
{"distance_angstrom": 9.58, "energy_kcal_per_mol": -0.1}

CCO and CNC(C)=O, H···O:

{"distance_angstrom": 1.46, "energy_kcal_per_mol": -3.0}
{"distance_angstrom": 1.66, "energy_kcal_per_mol": -7.5}
{"distance_angstrom": 1.86, "energy_kcal_per_mol": -8.5}
{"distance_angstrom": 2.06, "energy_kcal_per_mol": -8.0}
{"distance_angstrom": 2.26, "energy_kcal_per_mol": -7.0}
{"distance_angstrom": 2.56, "energy_kcal_per_mol": -5.4}
{"distance_angstrom": 2.86, "energy_kcal_per_mol": -4.0}
{"distance_angstrom": 3.36, "energy_kcal_per_mol": -2.5}
{"distance_angstrom": 3.86, "energy_kcal_per_mol": -1.6}
{"distance_angstrom": 4.86, "energy_kcal_per_mol": -0.8}
{"distance_angstrom": 5.86, "energy_kcal_per_mol": -0.4}
{"distance_angstrom": 7.86, "energy_kcal_per_mol": -0.2}

c1ccsc1 and c1ccsc1, C···S:

{"distance_angstrom": 3.37, "energy_kcal_per_mol": -1.4}
{"distance_angstrom": 3.57, "energy_kcal_per_mol": -2.5}
{"distance_angstrom": 3.77, "energy_kcal_per_mol": -2.7}
{"distance_angstrom": 3.97, "energy_kcal_per_mol": -2.6}
{"distance_angstrom": 4.17, "energy_kcal_per_mol": -2.3}
{"distance_angstrom": 4.47, "energy_kcal_per_mol": -1.8}
{"distance_angstrom": 4.77, "energy_kcal_per_mol": -1.3}
{"distance_angstrom": 5.27, "energy_kcal_per_mol": -0.8}
{"distance_angstrom": 5.77, "energy_kcal_per_mol": -0.5}
{"distance_angstrom": 6.77, "energy_kcal_per_mol": -0.2}
{"distance_angstrom": 7.77, "energy_kcal_per_mol": -0.1}
{"distance_angstrom": 9.77, "energy_kcal_per_mol": 0.0}